**Bond strengths (computed, isolated molecules, 298.15 K, from a machine-learned potential, ±0.5 kcal/mol)**

**CCCN(C)C=COC(F)(F)F**

bond	radicals formed	bond dissociation enthalpy (kcal/mol)
C-F	CCCN(C)C=CO[C](F)F + [F]	128.4
C-H	CCCN(C)C=[C]OC(F)(F)F + [H]	111.5
C-O	[CH]=CN(C)CCC + [O]C(F)(F)F	108.9
C-H	CCCN(C)[C]=COC(F)(F)F + [H]	104.3
C-H	[CH2]CCN(C)C=COC(F)(F)F + [H]	101.5
C-H	C[CH]CN(C)C=COC(F)(F)F + [H]	99.1
C-N	CCC[N]C + [CH]=COC(F)(F)F	96.5
C-H	CC[CH]N(C)C=COC(F)(F)F + [H]	93.1
C-H	[CH2]N(C=COC(F)(F)F)CCC + [H]	91.6
C-C	[CH3] + [CH2]CN(C)C=COC(F)(F)F	90.0
C-C	[CH2]C + [CH2]N(C)C=COC(F)(F)F	81.4
C-N	[CH2]CC + C[N]C=COC(F)(F)F	67.4
C-N	CCC[N]C=COC(F)(F)F + [CH3]	66.1
C-O	CCCN(C)C=C[O] + F[C](F)F	65.6

**CCCN(C)C=CSC**

bond	radicals formed	bond dissociation enthalpy (kcal/mol)
C-H	CCCN(C)[C]=CSC + [H]	104.6
C-H	CCCN(C)C=[C]SC + [H]	102.4
C-H	[CH2]CCN(C)C=CSC + [H]	101.5
C-H	C[CH]CN(C)C=CSC + [H]	98.9
C-N	CCC[N]C + [CH]=CSC	96.0
C-H	[CH2]SC=CN(C)CCC + [H]	93.7
C-H	CC[CH]N(C)C=CSC + [H]	92.2
C-H	[CH2]N(C=CSC)CCC + [H]	90.7
C-C	[CH3] + [CH2]CN(C)C=CSC	90.1
C-S	[CH]=CN(C)CCC + C[S]	86.8
C-C	[CH2]C + [CH2]N(C)C=CSC	79.9
C-N	[CH2]CC + C[N]C=CSC	64.5
C-N	CCC[N]C=CSC + [CH3]	63.1
C-S	CCCN(C)C=C[S] + [CH3]	57.5

**CCCN(C)C=Cc1ccc(N)cc1**

bond	radicals formed	bond dissociation enthalpy (kcal/mol)
C-C	[CH]=CN(C)CCC + Nc1cc[c]cc1	118.6
C-H	CCCN(C)C=Cc1c[c]c(N)cc1 + [H]	112.7
C-H	CCCN(C)C=Cc1[c]cc(N)cc1 + [H]	111.4
C-H	CCCN(C)[C]=Cc1ccc(N)cc1 + [H]	105.1
C-H	CCCN(C)C=[C]c1ccc(N)cc1 + [H]	104.7
C-N	CCCN(C)C=Cc1cc[c]cc1 + [NH2]	103.6
C-H	[CH2]CCN(C)C=Cc1ccc(N)cc1 + [H]	101.3
C-H	C[CH]CN(C)C=Cc1ccc(N)cc1 + [H]	99.0
C-N	CCC[N]C + [CH]=Cc1ccc(N)cc1	94.8
C-H	CC[CH]N(C)C=Cc1ccc(N)cc1 + [H]	91.7
C-H	[CH2]N(C=Cc1ccc(N)cc1)CCC + [H]	90.0
C-C	[CH3] + [CH2]CN(C)C=Cc1ccc(N)cc1	89.8
N-H	CCCN(C)C=Cc1ccc([NH])cc1 + [H]	85.6
C-C	[CH2]C + [CH2]N(C)C=Cc1ccc(N)cc1	79.0
C-N	[CH2]CC + C[N]C=Cc1ccc(N)cc1	62.7
C-N	CCC[N]C=Cc1ccc(N)cc1 + [CH3]	61.3